# Conformers (computed, gas phase, atoms numbered as in the SMILES, hydrogens last, machine-learned potential, ±0.1 kcal/mol)

## CS(=O)(=O)[C@@H](N)OC(=O)Nc1ncc(Cl)nn1

conformer: shape | relative energy (kcal/mol)
1: C1-S2-C5-N6 72°; S2-C5-N6-H22 59°; S2-C5-O7-C8 101°; C5-O7-C8-O9 13°; O7-C8-N10-C11 -179° | 0.00
2: C1-S2-C5-N6 -169°; S2-C5-N6-H22 -76°; S2-C5-O7-C8 101°; C5-O7-C8-O9 -5°; O7-C8-N10-C11 178° | 0.41
3: C1-S2-C5-N6 73°; S2-C5-N6-H22 -176°; S2-C5-O7-C8 99°; C5-O7-C8-O9 19°; O7-C8-N10-C11 18° | 0.95
4: C1-S2-C5-N6 -171°; S2-C5-N6-H22 45°; S2-C5-O7-C8 102°; C5-O7-C8-O9 -5°; O7-C8-N10-C11 179° | 1.25
5: C1-S2-C5-N6 -170°; S2-C5-N6-H22 47°; S2-C5-O7-C8 100°; C5-O7-C8-O9 -4°; O7-C8-N10-C11 -5° | 1.66

## C1CN[C@@H]2NCO[C@@H]3NC[C@@]23C1

1: N5 on C4 axial; C10 on C11 axial; C8 on C11 equatorial; N3 on C4 equatorial; N9 on C8 equatorial; C10 on C11 equatorial; C12 on C11 axial | 0.00
2: differs in other angles | 2.49
3: differs in other angles | 4.51
4: differs in other angles | 5.20

## C1CN[C@@H]2NCO[C@H]3NC[C@@]23C1

conformer: shape; relative energy (kcal/mol)
1: differs in other angles; 0.00
2: differs in other angles; 4.58
3: differs in other angles; 6.53

## C1CN[C@@H]2NCO[C@H]3NC[C@]23C1

1: differs in other angles; 0.00
2: differs in other angles; 2.49
3: differs in other angles; 2.96
4: differs in other angles; 5.52
5: differs in other angles; 6.11

## C=C[C@@H](S/C=C\[Si](C)(C)C)N(C)C

conformer: shape | relative energy (kcal/mol)
1: C1-C2-C3-S4 -143°; C2-C3-S4-C5 48°; C3-S4-C5-C6 156°; C5-C6-Si7-C8 178°; C2-C3-N11-C12 -74° | 0.00
2: C1-C2-C3-S4 19°; C2-C3-S4-C5 55°; C3-S4-C5-C6 159°; C5-C6-Si7-C8 179°; C2-C3-N11-C12 -66° | 0.75
3: C1-C2-C3-S4 -141°; C2-C3-S4-C5 -80°; C3-S4-C5-C6 140°; C5-C6-Si7-C8 61°; C2-C3-N11-C12 -72° | 1.34
4: C1-C2-C3-S4 -141°; C2-C3-S4-C5 -78°; C3-S4-C5-C6 138°; C5-C6-Si7-C8 -180°; C2-C3-N11-C12 -72° | 1.34
5: C1-C2-C3-S4 127°; C2-C3-S4-C5 -177°; C3-S4-C5-C6 163°; C5-C6-Si7-C8 176°; C2-C3-N11-C12 74° | 1.64

## CCCN(C)C(=O)CF

1: C1-C2-C3-N4 179°; C2-C3-N4-C5 -87°; C3-N4-C6-O7 -4°; N4-C6-C8-F9 -43° | 0.00
2: C1-C2-C3-N4 61°; C2-C3-N4-C5 62°; C3-N4-C6-O7 163°; N4-C6-C8-F9 -47° | 0.02
3: C1-C2-C3-N4 63°; C2-C3-N4-C5 80°; C3-N4-C6-O7 7°; N4-C6-C8-F9 49° | 0.19
4: C1-C2-C3-N4 58°; C2-C3-N4-C5 -105°; C3-N4-C6-O7 5°; N4-C6-C8-F9 49° | 0.59
5: C1-C2-C3-N4 179°; C2-C3-N4-C5 80°; C3-N4-C6-O7 -6°; N4-C6-C8-F9 179° | 1.81